Deprotonation enthalpies of C=C(O)CCF, calculated (isolated molecules, 298.15 K, ±0.4 kcal/mol):

ion formed,atom,deprotonation enthalpy (kcal/mol)
C=C([O-])CCF,O,350.0